Reaction thermochemistry (calculated, gas phase, 298.15 K, machine-learned potential, ±4 kJ/mol):

{"reaction": "CC(CBr)OC(=O)CCC#N + C ⇌ CC + N#CCCC(=O)OCCBr", "delta_h_kj_per_mol": 29}
{"reaction": "CC(CBr)OC(=O)CCC#N + ClCl ⇌ CC(OC(=O)CCC#N)C(Cl)Br + Cl", "delta_h_kj_per_mol": -107}
{"reaction": "CC(CBr)OC(=O)Cc1ccc(Cl)cc1 + ClCl ⇌ CC(CBr)OC(=O)Cc1ccc(Cl)c(Cl)c1 + Cl", "delta_h_kj_per_mol": -113}
{"reaction": "CC(CBr)OC(=O)Cc1ccc(Cl)cc1 + O[N+](=O)[O-] ⇌ CC(CBr)OC(=O)Cc1ccc(Cl)c([N+](=O)[O-])c1 + O", "delta_h_kj_per_mol": -98}
{"reaction": "CC(CBr)OC(=O)Cc1ccc([N+](=O)[O-])cc1 + 3 [H][H] ⇌ CC(CBr)OC(=O)Cc1ccc(N)cc1 + 2 O", "delta_h_kj_per_mol": -454}
{"reaction": "CC(CBr)OC(=O)Cc1ccc([N+](=O)[O-])cc1 + O[N+](=O)[O-] ⇌ CC(CBr)OC(=O)Cc1ccc([N+](=O)[O-])cc1[N+](=O)[O-] + O", "delta_h_kj_per_mol": -110}
{"reaction": "CC(CC(=O)O)OC(=O)CC1CC1 + ClCl ⇌ CC(CC(=O)O)OC(=O)CC1CC1Cl + Cl", "delta_h_kj_per_mol": -123}
{"reaction": "CC(CC(=O)O)OC(=O)CC1CC1 + C ⇌ CC + O=C(O)CCOC(=O)CC1CC1", "delta_h_kj_per_mol": 28}